Reaction enthalpies from bond strengths (calculated, isolated molecules, 298.15 K, bond dissociation enthalpies in kcal/mol, machine-learned potential, ±0.5 kcal/mol):

CC(C)c1coc(N)c1 + chlorine, ClCl -> CC(C)c1coc(N)c1Cl + hydrogen chloride, Cl; broken C-H in CC(C)c1coc(N)c1 120.1, Cl-Cl in chlorine, ClCl 57.8; formed C-Cl in CC(C)c1coc(N)c1Cl 102.6, H-Cl in hydrogen chloride, Cl 103.0; ΔH 177.9 - 205.6 = -27.7 kcal/mol